**Bond dissociation enthalpies of CCOC1CCC1, computed (gas phase, 298.15 K, ±0.4 kcal/mol)**

bond	radicals formed	bond dissociation enthalpy (kcal/mol)
C-O	[CH2]C + [O]C1CCC1	84.4
C-C	[CH3] + [CH2]OC1CCC1	87.3
C-O	CC[O] + [CH]1CCC1	89.3
C-H	C[CH]OC1CCC1 + [H]	95.0
C-H	CCO[C]1CCC1 + [H]	95.9
C-H	CCOC1C[CH]C1 + [H]	100.5
C-H	CCOC1[CH]CC1 + [H]	101.5
C-H	[CH2]COC1CCC1 + [H]	102.5